## Calculated reaction thermochemistry (isolated molecules, 298.15 K, ±0.8 kcal/mol)

reaction,reaction enthalpy (kcal/mol),Gibbs energy of reaction (kcal/mol)
C#CC(O)C(=O)OCC(=O)OC + O ⇌ C#CC(O)C(=O)OCC(=O)O + CO,5.4,4.0
C#CC(=O)C(=O)OCC(=O)O + [H][H] ⇌ C#CC(O)C(=O)OCC(=O)O,-22.9,-14.1
C#CC(O)C(=O)OCC(=O)NC + O ⇌ C#CC(O)C(=O)OCC(=O)O + CN,7.5,6.7
C=CC(O)C(=O)OCC(=O)O ⇌ C#CC(O)C(=O)OCC(=O)O + [H][H],45.3,36.1
CN=C(C)COC(=O)COS(C)(=O)=O + O ⇌ CC(=O)COC(=O)COS(C)(=O)=O + CN,0.3,-0.1
CC=O + CCOC(=O)COS(C)(=O)=O ⇌ CC(=O)COC(=O)COS(C)(=O)=O + C,-6.8,-4.0
CC(=O)COC(=O)CO + CS(=O)(=O)O ⇌ CC(=O)COC(=O)COS(C)(=O)=O + O,-1.9,1.0
CC(O)(C#N)COC(=O)COS(C)(=O)=O ⇌ CC(=O)COC(=O)COS(C)(=O)=O + C#N,10.0,-2.1
COC(=O)CC(O)(C=CCC1CC1)OC ⇌ COC(=O)CC(=O)C=CCC1CC1 + CO,6.3,-6.1
CN=C(C=CCC1CC1)CC(=O)OC + O ⇌ COC(=O)CC(=O)C=CCC1CC1 + CN,1.2,0.3
COC(=O)CC(O)C=CCC1CC1 ⇌ COC(=O)CC(=O)C=CCC1CC1 + [H][H],14.2,5.5
CC=CCC1CC1 + COC(=O)CC=O ⇌ COC(=O)CC(=O)C=CCC1CC1 + C,-11.8,-7.6